Calculated conformers (gas phase, atoms numbered as in the SMILES, hydrogens last, from a machine-learned potential, ±0.4 kJ/mol):

NC(=O)[C@H]1CC[C@H]2C[C@H](/N=C/[C@H]3CCN[C@@H]4CC[C@@H]4C3)C[C@@H]2C1

{"conformer": "1", "shape": "H24-N1-C2-O3 10°; N1-C2-C4-C5 -179°; C8-C9-N10-C11 127°; N10-C11-C12-C13 -118°; C2 on C4 axial; C8 on C7 equatorial; C21 on C22 equatorial", "relative_energy_kj_per_mol": 0.0}
{"conformer": "2", "shape": "H24-N1-C2-O3 9°; N1-C2-C4-C5 -176°; C8-C9-N10-C11 129°; N10-C11-C12-C13 -118°; C2 on C4 axial; C8 on C7 equatorial; C21 on C22 equatorial", "relative_energy_kj_per_mol": 0.1}
{"conformer": "3", "shape": "H24-N1-C2-O3 10°; N1-C2-C4-C5 -178°; C8-C9-N10-C11 124°; N10-C11-C12-C13 -9°; C2 on C4 axial; C8 on C7 equatorial; C21 on C22 equatorial", "relative_energy_kj_per_mol": 1.5}
{"conformer": "4", "shape": "H24-N1-C2-O3 -167°; N1-C2-C4-C5 48°; C8-C9-N10-C11 124°; N10-C11-C12-C13 -10°; C2 on C4 axial; C8 on C7 equatorial; C21 on C22 equatorial", "relative_energy_kj_per_mol": 1.7}
{"conformer": "5", "shape": "H24-N1-C2-O3 9°; N1-C2-C4-C5 -177°; C8-C9-N10-C11 123°; N10-C11-C12-C13 106°; C2 on C4 axial; C8 on C7 equatorial; C21 on C22 equatorial", "relative_energy_kj_per_mol": 2.6}

NC(=O)[C@H]1CC[C@H]2C[C@H](/N=C/[C@@H]3CCN[C@H]4CC[C@@H]4C3)C[C@@H]2C1

{"conformer": "1", "shape": "H24-N1-C2-O3 167°; N1-C2-C4-C5 180°; C8-C9-N10-C11 124°; N10-C11-C12-C13 -121°; C2 on C4 axial; C8 on C7 equatorial; C21 on C22 equatorial", "relative_energy_kj_per_mol": 0.0}
{"conformer": "2", "shape": "H24-N1-C2-O3 -169°; N1-C2-C4-C5 46°; C8-C9-N10-C11 125°; N10-C11-C12-C13 -121°; C2 on C4 axial; C8 on C7 equatorial; C21 on C22 equatorial", "relative_energy_kj_per_mol": 3.0}
{"conformer": "3", "shape": "H24-N1-C2-O3 -169°; N1-C2-C4-C5 45°; C8-C9-N10-C11 124°; N10-C11-C12-C13 -123°; C2 on C4 axial; C8 on C7 equatorial; C21 on C22 equatorial", "relative_energy_kj_per_mol": 3.1}
{"conformer": "4", "shape": "H24-N1-C2-O3 -10°; N1-C2-C4-C5 48°; C8-C9-N10-C11 131°; N10-C11-C12-C13 1°; C2 on C4 axial; C8 on C7 equatorial; C21 on C22 equatorial", "relative_energy_kj_per_mol": 4.6}
{"conformer": "5", "shape": "H24-N1-C2-O3 168°; N1-C2-C4-C5 -179°; C8-C9-N10-C11 -11°; N10-C11-C12-C13 117°; C2 on C4 axial; C8 on C7 equatorial; C21 on C22 equatorial", "relative_energy_kj_per_mol": 15.1}